# Computed conformers (gas phase, atoms numbered as in the SMILES, hydrogens last, ±0.004 eV)

## CC(C)(C)[C@H](C(=O)[C@@H]1O[C@H]1[Si](C)(C)C)c1ccc([N+](=O)[O-])nc1

conformer	shape	relative energy (eV)
1	C1-C2-C5-C6 70°; C2-C5-C6-O7 -43°; C5-C6-C8-O9 14°; O9-C10-Si11-C12 46°; C2-C5-C15-C16 79°	0.000
2	C1-C2-C5-C6 -53°; C2-C5-C6-O7 -38°; C5-C6-C8-O9 11°; O9-C10-Si11-C12 47°; C2-C5-C15-C16 -101°	0.026
3	C1-C2-C5-C6 -53°; C2-C5-C6-O7 -37°; C5-C6-C8-O9 11°; O9-C10-Si11-C12 -71°; C2-C5-C15-C16 -102°	0.026
4	C1-C2-C5-C6 67°; C2-C5-C6-O7 -21°; C5-C6-C8-O9 -171°; O9-C10-Si11-C12 -81°; C2-C5-C15-C16 80°	0.081

## CC(C)(C)[C@H](C(=O)[C@@H]1O[C@@H]1[Si](C)(C)C)c1ccc([N+](=O)[O-])nc1

conformer	shape	relative energy (eV)
1	C1-C2-C5-C6 68°; C2-C5-C6-O7 -77°; C5-C6-C8-O9 -164°; O9-C10-Si11-C12 -117°; C2-C5-C15-C16 76°	0.000
2	C1-C2-C5-C6 68°; C2-C5-C6-O7 -68°; C5-C6-C8-O9 175°; O9-C10-Si11-C12 -161°; C2-C5-C15-C16 79°	0.007
3	C1-C2-C5-C6 68°; C2-C5-C6-O7 -77°; C5-C6-C8-O9 -166°; O9-C10-Si11-C12 124°; C2-C5-C15-C16 -106°	0.039
4	C1-C2-C5-C6 -56°; C2-C5-C6-O7 -16°; C5-C6-C8-O9 -143°; O9-C10-Si11-C12 -121°; C2-C5-C15-C16 81°	0.052
5	C1-C2-C5-C6 61°; C2-C5-C6-O7 -1°; C5-C6-C8-O9 -33°; O9-C10-Si11-C12 -152°; C2-C5-C15-C16 -101°	0.068

## Cc1ccc([C@H](NS(C)(=O)=O)C(=O)O)cc1

conformer	shape	relative energy (eV)
1	C4-C5-C6-N7 -129°; C5-C6-N7-S8 85°; C6-N7-S8-C9 -95°; C5-C6-C12-O13 123°; C6-C12-O14-H27 -179°	0.000
2	C4-C5-C6-N7 -124°; C5-C6-N7-S8 172°; C6-N7-S8-C9 113°; C5-C6-C12-O13 97°; C6-C12-O14-H27 178°	0.029
3	C4-C5-C6-N7 -123°; C5-C6-N7-S8 172°; C6-N7-S8-C9 113°; C5-C6-C12-O13 97°; C6-C12-O14-H27 178°	0.030
4	C4-C5-C6-N7 75°; C5-C6-N7-S8 151°; C6-N7-S8-C9 71°; C5-C6-C12-O13 103°; C6-C12-O14-H27 176°	0.075
5	C4-C5-C6-N7 -112°; C5-C6-N7-S8 162°; C6-N7-S8-C9 -100°; C5-C6-C12-O13 94°; C6-C12-O14-H27 178°	0.096

## O/N=C/c1cncc2ncnnc12

conformer	shape	relative energy (eV)
1	H14-O1-N2-C3 180°; N2-C3-C4-C5 0°	0.000
2	H14-O1-N2-C3 -180°; N2-C3-C4-C5 -179°	0.166

## CS(=O)(=O)OCC(=O)NCC(F)(F)F

conformer	shape	relative energy (eV)
1	C1-S2-O5-C6 -150°; S2-O5-C6-C7 -93°; O5-C6-C7-O8 -165°; C6-C7-N9-C10 178°; C7-N9-C10-C11 110°; hydrogen bond N9-H···O4 2.09 Å	0.000
2	C1-S2-O5-C6 153°; S2-O5-C6-C7 95°; O5-C6-C7-O8 159°; C6-C7-N9-C10 -176°; C7-N9-C10-C11 104°; hydrogen bond N9-H···O3 2.06 Å	0.024

## C=C/C=C(/C(=O)[S@](C)=O)[N+](=O)[O-]

conformer	shape	relative energy (eV)
1	C1-C2-C3-C4 179°; C3-C4-C5-O6 -174°; C4-C5-S7-C8 121°; C3-C4-N10-O11 -107°	0.000
2	C1-C2-C3-C4 -180°; C3-C4-C5-O6 178°; C4-C5-S7-C8 119°; C3-C4-N10-O11 -81°	0.004
3	C1-C2-C3-C4 -178°; C3-C4-C5-O6 -34°; C4-C5-S7-C8 117°; C3-C4-N10-O11 -36°	0.036
4	C1-C2-C3-C4 178°; C3-C4-C5-O6 27°; C4-C5-S7-C8 134°; C3-C4-N10-O11 -143°	0.045